Computed bond strengths (gas phase, 298.15 K, some bonds left out, ±1.9 kJ/mol)

C=CC(=O)CC(C)=O

bond  radicals formed            bond dissociation enthalpy (kJ/mol)
C-H   [CH]=CC(=O)CC(C)=O + [H]   464.0
C-H   C=[C]C(=O)CC(C)=O + [H]    455.4
C-C   [CH]=C + CC(=O)C[C]=O      403.4
C-H   [CH2]C(=O)CC(=O)C=C + [H]  401.8
C-H   C=CC(=O)[CH]C(C)=O + [H]   387.1
C-C   C=CC(=O)C[C]=O + [CH3]     360.2
C-C   [CH2]C(=O)C=C + C[C]=O     325.1
C-C   C=C[C]=O + [CH2]C(C)=O     324.5

NCC1CCN(Br)C1

bond  radicals formed           bond dissociation enthalpy (kJ/mol)
N-H   [NH]CC1CCN(Br)C1 + [H]    418.2
C-H   NCC1[CH]CN(Br)C1 + [H]    412.2
C-H   NC[C]1CCN(Br)C1 + [H]     404.0
C-H   N[CH]C1CCN(Br)C1 + [H]    379.8
C-N   [NH2] + [CH2]C1CCN(Br)C1  360.4
C-C   [CH2]N + BrN1C[CH]CC1     337.2
Br-N  NCC1CC[N]C1 + [Br]        191.6

CC(=O)NCC=CS

bond  radicals formed         bond dissociation enthalpy (kJ/mol)
C-H   CC(=O)NC[C]=CS + [H]    453.2
N-H   CC(=O)[N]CC=CS + [H]    451.7
C-H   CC(=O)NCC=[C]S + [H]    439.3
C-H   [CH2]C(=O)NCC=CS + [H]  412.6
C-N   C[C]=O + [NH]CC=CS      409.9
C-C   [CH2]NC(C)=O + [CH]=CS  400.2
C-C   [CH3] + O=[C]NCC=CS     374.2
C-S   [CH]=CCNC(C)=O + [SH]   368.0
S-H   CC(=O)NCC=C[S] + [H]    340.2
C-H   CC(=O)N[CH]C=CS + [H]   333.5
C-N   CC([NH])=O + [CH2]C=CS  331.9

CC#CC1C=COC1

bond  radicals formed         bond dissociation enthalpy (kJ/mol)
C-C   [CH3] + [C]#CC1C=COC1   523.7
C-H   CC#CC1[C]=COC1 + [H]    498.8
C-H   CC#CC1C=[C]OC1 + [H]    485.9
C-C   [C]#CC + [CH]1C=COC1    440.1
C-H   CC#CC1[CH]OC=C1 + [H]   397.0
C-H   [CH2]C#CC1C=COC1 + [H]  380.2
C-H   CC#C[C]1C=COC1 + [H]    307.8

CC(S)CCO

bond  radicals formed      bond dissociation enthalpy (kJ/mol)
O-H   CC(S)CC[O] + [H]     439.0
C-H   [CH2]C(S)CCO + [H]   421.9
C-H   CC(S)[CH]CO + [H]    421.0
C-H   CC(S)C[CH]O + [H]    401.0
C-O   [CH2]CC(C)S + [OH]   396.7
C-H   C[C](S)CCO + [H]     386.8
S-H   CC([S])CCO + [H]     366.4
C-C   [CH2]C(C)S + [CH2]O  360.7
C-C   C[CH]S + [CH2]CO     352.4
C-C   [CH3] + OCC[CH]S     351.7
C-S   C[CH]CCO + [SH]      311.8

C=C=CO

bond  radicals formed  bond dissociation enthalpy (kJ/mol)
C-H   C=C=[C]O + [H]   401.6
C-H   [CH]=C=CO + [H]  363.4
O-H   C=C=C[O] + [H]   352.3
C-O   [CH]=C=C + [OH]  350.7

C#CCC1CCCCC1

bond  radicals formed         bond dissociation enthalpy (kJ/mol)
C-H   [C]#CCC1CCCCC1 + [H]    557.1
C-C   [C]#C + [CH2]C1CCCCC1   526.1
C-H   C#CCC1[CH]CCCC1 + [H]   415.5
C-H   C#CCC1CC[CH]CC1 + [H]   414.5
C-H   C#CCC1C[CH]CCC1 + [H]   414.1
C-H   C#CC[C]1CCCCC1 + [H]    411.7
C-H   C#C[CH]C1CCCCC1 + [H]   375.5
C-C   C#C[CH2] + [CH]1CCCCC1  329.2

C=CCCNC(C)=O

bond  radicals formed          bond dissociation enthalpy (kJ/mol)
C-H   [CH]=CCCNC(C)=O + [H]    463.5
C-H   C=[C]CCNC(C)=O + [H]     450.1
N-H   C=CCC[N]C(C)=O + [H]     449.6
C-C   [CH]=C + [CH2]CNC(C)=O   425.3
C-H   [CH2]C(=O)NCCC=C + [H]   412.4
C-N   C=CCC[NH] + C[C]=O       405.3
C-N   [CH2]CC=C + CC([NH])=O   404.1
C-H   C=CC[CH]NC(C)=O + [H]    393.3
C-C   C=CCCN[C]=O + [CH3]      369.2
C-H   C=C[CH]CNC(C)=O + [H]    365.1
C-C   [CH2]C=C + [CH2]NC(C)=O  290.2